Calculated geometry and vibrations of CCC(=C=O)Cc1cccs1, C9H10OS (gas phase, Å, at the energy minimum)

Harmonic vibrations (cm^-1): 26, 43, 52, 93, 134, 201, 219, 270, 298, 348, 429, 488, 510, 569, 626, 666, 695, 709, 746, 764, 799, 839, 869, 912, 925, 999, 1058, 1089, 1097, 1107, 1160, 1212, 1214, 1266, 1291, 1321, 1364, 1395, 1416, 1436, 1477, 1485, 1505, 1509, 1514, 1580, 2173, 3017, 3028, 3040, 3051, 3077, 3113, 3126, 3205, 3223, 3254
Zero-point energy: 104.4 kcal/mol
Entropy at 298.15 K (vibrations below 60 cm^-1 counted as 60): 444.5 J/(mol K)
Rotational constants (GHz): 1.801, 0.560, 0.528

21
C9H10OS
C -1.1690 -2.3171 -1.6556
C -0.8825 -1.4430 -0.4447
C -1.2692 0.0027 -0.6294
C -1.8245 0.4187 -1.7458
O -2.3218 0.7916 -2.7336
C -0.9868 0.9990 0.4709
C 0.4774 1.1217 0.7779
C 1.0969 1.0230 1.9917
C 2.5063 1.2103 1.9155
C 2.9280 1.4429 0.6395
S 1.6216 1.4323 -0.4702
H -0.8663 -3.3450 -1.4675
H -2.2318 -2.3191 -1.8981
H -0.6243 -1.9613 -2.5300
H 0.1828 -1.4818 -0.2030
H -1.4126 -1.8323 0.4292
H -1.4917 0.6825 1.3871
H -1.3968 1.9743 0.2048
H 0.5596 0.8225 2.9071
H 3.1719 1.1678 2.7635
H 3.9327 1.6103 0.2909